# Calculated enthalpies of isomers of C18H20N2O (gas phase, 298.15 K, machine-learned potential, ±0.9 kcal/mol)

isomer: ΔH relative to the lowest isomer listed (kcal/mol)
- Nc1cccc(NC(=O)[C@H]2CCCCc3ccccc32)c1: 0.0
- O=C(C[C@H]1CN[C@@H]2CCC[C@H]12)c1ccnc2ccccc12: 23.0
- c1ccc(Oc2cccc(CN[C@]34C[C@H]3CCN4)c2)cc1: 58.6